Electron affinities of radicals (computed, gas phase, 298.15 K, machine-learned potential, ±2 kJ/mol):

radical,anion,electron affinity (kJ/mol)
CC(=O)OOC(=O)[CH]C#N,CC(=O)OOC(=O)[CH-]C#N,322
CC(=O)OOC(=O)[CH]CC#N,CC(=O)OOC(=O)[CH-]CC#N,274
CC(=O)OOC(=O)C[CH]C#N,CC(=O)OOC(=O)C[CH-]C#N,212